**Torsional energies (computed, gas phase, the rest relaxed at each angle, atoms numbered as in the SMILES, hydrogens last, from a machine-learned potential, ±0.4 kJ/mol)**

**c1ccc([C@@H]2CSCS2)cc1**

| C3-C4-C5-C6 angle (degrees) | energy (kJ/mol) |
| --- | --- |
| -150 | 4 |
| -120 | 0 |
| -90 | 2 |
| -60 | 8 |
| -30 | 7 |
| 0 | 5 |
| 30 | 4 |
| 60 | 0 |
| 90 | 3 |
| 120 | 8 |
| 150 | 8 |
| 180 | 5 |

**O=Cc1ccco1**

| O1-C2-C3-C4 angle (degrees) | energy (kJ/mol) |
| --- | --- |
| -150 | 9 |
| -120 | 27 |
| -90 | 42 |
| -60 | 24 |
| -30 | 6 |
| 0 | 0 |
| 30 | 6 |
| 60 | 24 |
| 90 | 42 |
| 120 | 27 |
| 150 | 9 |
| 180 | 2 |

**C=C(C)Cc1cccc(F)c1**

| C1-C2-C4-C5 angle (degrees) | energy (kJ/mol) |
| --- | --- |
| -150 | 6 |
| -120 | 0 |
| -90 | 5 |
| -60 | 12 |
| -30 | 6 |
| 0 | 1 |
| 30 | 6 |
| 60 | 12 |
| 90 | 5 |
| 120 | 0 |
| 150 | 6 |
| 180 | 14 |

**N#C/C=C/[C@@H]1CO1**

| C3-C4-C5-C6 angle (degrees) | energy (kJ/mol) |
| --- | --- |
| -150 | 1 |
| -120 | 6 |
| -90 | 14 |
| -60 | 13 |
| -30 | 12 |
| 0 | 15 |
| 30 | 8 |
| 60 | 0 |
| 90 | 3 |
| 120 | 14 |
| 150 | 16 |
| 180 | 6 |

**O=C[C@@H]1C=CCC[C@@H]1[N+](=O)[O-]**

| C7-C8-N9-O10 angle (degrees) | energy (kJ/mol) |
| --- | --- |
| -150 | 2 |
| -120 | 0 |
| -90 | 0 |
| -60 | 0 |
| -30 | 2 |
| 0 | 3 |
| 30 | 3 |
| 60 | 0 |
| 90 | 0 |
| 120 | 0 |
| 150 | 2 |
| 180 | 3 |

**C=CC(C)(C)C**

| C1-C2-C3-C4 angle (degrees) | energy (kJ/mol) |
| --- | --- |
| -150 | 4 |
| -120 | 0 |
| -90 | 5 |
| -60 | 9 |
| -30 | 5 |
| 0 | 0 |
| 30 | 5 |
| 60 | 9 |
| 90 | 5 |
| 120 | 0 |
| 150 | 4 |
| 180 | 9 |